Proton affinities (calculated, isolated molecules, 298.15 K, ±0.5 kcal/mol):

Nc1cccc(C(=O)CO)c1:

ion formed: atom | proton affinity (kcal/mol)
[NH3+]c1cccc(C(=O)CO)c1: N | 204.3

C=COC(C=CS)c1ccc(C#N)cc1:

C=COC(C=CS)c1ccc(C#[NH+])cc1: N | 198.2
C=COC(C=C[SH2+])c1ccc(C#N)cc1: S | 183.1

NC(C(=O)NCC=O)C(F)(F)F:

NC(C(=[OH+])NCC=O)C(F)(F)F: O | 212.3
[NH3+]C(C(=O)NCC=O)C(F)(F)F: N | 211.7